Reaction enthalpies from bond strengths (calculated, isolated molecules, 298.15 K, bond dissociation enthalpies in kcal/mol, ±0.5 kcal/mol)

COC(=O)c1ccc(N)o1 + hydrogen peroxide (OO) -> Nc1ccc(C(=O)O)o1 + methyl hydroperoxide (COO)
Broken: C-O in COC(=O)c1ccc(N)o1 98.1, O-O in hydrogen peroxide (OO) 50.1
Formed: C-O in Nc1ccc(C(=O)O)o1 107.5, O-O in methyl hydroperoxide (COO) 44.1
ΔH = 148.2 - 151.6 = -3.4 kcal/mol